## Calculated conformers (gas phase, atoms numbered as in the SMILES, hydrogens last, ±0.4 kJ/mol)

### C[S@@](=O)[C@H]1C=CCCC1

conformer: shape, ΔE (kJ/mol)
- 1: C1-S2-C4-C5 63°, 0.0
- 2: C1-S2-C4-C5 -53°, 4.3
- 3: C1-S2-C4-C5 72°, 5.6
- 4: C1-S2-C4-C5 158°, 7.9
- 5: C1-S2-C4-C5 -61°, 8.2

### C[S@@](=O)[C@H]1C=CCC[C@@H]1CC#N

- 1: C1-S2-C4-C5 76°; C8-C9-C10-C11 -62°, 0.0
- 2: C1-S2-C4-C5 64°; C8-C9-C10-C11 54°, 0.3
- 3: C1-S2-C4-C5 71°; C8-C9-C10-C11 179°, 2.2
- 4: C1-S2-C4-C5 70°; C8-C9-C10-C11 60°, 3.4
- 5: C1-S2-C4-C5 -53°; C8-C9-C10-C11 -59°, 7.1

### C[S@@](=O)[C@@H]1C=CCC[C@@H]1CCO

- 1: C1-S2-C4-C5 77°; C8-C9-C10-C11 158°; C9-C10-C11-O12 58°; C10-C11-O12-H28 47°; hydrogen bond O12-H···O3 1.86 Å, 0.0
- 2: C1-S2-C4-C5 -55°; C8-C9-C10-C11 173°; C9-C10-C11-O12 69°; C10-C11-O12-H28 53°, 6.2
- 3: C1-S2-C4-C5 75°; C8-C9-C10-C11 170°; C9-C10-C11-O12 146°; C10-C11-O12-H28 -67°; hydrogen bond O12-H···O3 2.05 Å, 11.0
- 4: C1-S2-C4-C5 -51°; C8-C9-C10-C11 75°; C9-C10-C11-O12 177°; C10-C11-O12-H28 64°, 12.0

### C[S@@](=O)[C@@H]1C=CCC[C@H]1CCO

- 1: C1-S2-C4-C5 77°; C8-C9-C10-C11 63°; C9-C10-C11-O12 64°; C10-C11-O12-H28 39°; hydrogen bond O12-H···O3 1.92 Å, 0.0
- 2: C1-S2-C4-C5 57°; C8-C9-C10-C11 -95°; C9-C10-C11-O12 58°; C10-C11-O12-H28 -177°, 15.0
- 3: C1-S2-C4-C5 71°; C8-C9-C10-C11 -158°; C9-C10-C11-O12 -175°; C10-C11-O12-H28 180°, 15.5
- 4: C1-S2-C4-C5 73°; C8-C9-C10-C11 81°; C9-C10-C11-O12 -56°; C10-C11-O12-H28 -178°, 15.6
- 5: C1-S2-C4-C5 59°; C8-C9-C10-C11 -71°; C9-C10-C11-O12 -178°; C10-C11-O12-H28 59°, 16.1